Deprotonation enthalpies (calculated, gas phase, 298.15 K, ±0.6 kcal/mol)

CC(C)c1nccc(NC2CNC3OCCC23)n1:

ion formed,atom,deprotonation enthalpy (kcal/mol)
CC(C)c1nccc([N-]C2CNC3OCCC23)n1,N,348.2
CC(C)c1nccc(NC2C[N-]C3OCCC23)n1,N,371.4

CC(=O)CC(O)OC(F)(F)F:

ion formed,atom,deprotonation enthalpy (kcal/mol)
[CH2-]C(=O)CC(O)OC(F)(F)F,C,345.6

OOCC=COC(F)(F)F:

ion formed,atom,deprotonation enthalpy (kcal/mol)
[O-]OCC=COC(F)(F)F,O,360.5

CC(C)c1cc2cccc(-c3ccccc3)c2[nH]1:

ion formed,atom,deprotonation enthalpy (kcal/mol)
CC(C)c1cc2cccc(-c3ccccc3)c2[n-]1,N,345.1